Proton affinities (calculated, isolated molecules, 298.15 K, from a machine-learned potential, ±0.02 eV)

CC(C)(C)C=CCS:

ion formed: atom; proton affinity (eV)
CC(C)(C)C=CC[SH2+]: S; 8.377

CC(C)(C)C=CCS(C)(=O)=O:

CC(C)(C)C=CCS(C)(=O)=[OH+]: O; 8.617